**Calculated reaction thermochemistry (gas phase, 298.15 K, machine-learned potential, ±3 kJ/mol)**

{"reaction": "SC1CCOC1 + ClCl ⇌ SC1(Cl)CCOC1 + Cl", "type": "chlorination of a saturated carbon", "heat_of_reaction_kj_per_mol": -121.8, "gibbs_energy_of_reaction_kj_per_mol": -118.7}
{"reaction": "SC1CCOC1 + ClCl ⇌ SC1CCOC1Cl + Cl", "type": "chlorination of a saturated carbon", "heat_of_reaction_kj_per_mol": -148.0, "gibbs_energy_of_reaction_kj_per_mol": -145.5}
{"reaction": "N#CCSSCCCO + [H][H] ⇌ N#CCS + OCCCS", "type": "cleavage of the disulfide with hydrogen", "heat_of_reaction_kj_per_mol": -6.4, "gibbs_energy_of_reaction_kj_per_mol": -28.3}
{"reaction": "N#CCSSCCCO + ClCl ⇌ N#CCSSCCC(O)Cl + Cl", "type": "chlorination of a saturated carbon", "heat_of_reaction_kj_per_mol": -140.3, "gibbs_energy_of_reaction_kj_per_mol": -140.7}
{"reaction": "N#CCSSCCCO + O ⇌ NC(=O)CSSCCCO", "type": "addition of water to the C≡N bond", "heat_of_reaction_kj_per_mol": -90.0, "gibbs_energy_of_reaction_kj_per_mol": -41.0}
{"reaction": "N#CCSSCCCO + ClCl ⇌ N#CCSSC(Cl)CCO + Cl", "type": "chlorination of a saturated carbon", "heat_of_reaction_kj_per_mol": -114.6, "gibbs_energy_of_reaction_kj_per_mol": -115.6}
{"reaction": "CCC1CC(=O)N(C(=O)OC)C1 + ClCl ⇌ CCC1CC(=O)N(C(=O)OC)C1Cl + Cl", "type": "chlorination of a saturated carbon", "heat_of_reaction_kj_per_mol": -130.5, "gibbs_energy_of_reaction_kj_per_mol": -126.2}
{"reaction": "CCC1CC(=O)N(C(=O)OC)C1 + ClCl ⇌ CCC1CC(=O)N(C(=O)OCCl)C1 + Cl", "type": "chlorination of a saturated carbon", "heat_of_reaction_kj_per_mol": -117.9, "gibbs_energy_of_reaction_kj_per_mol": -113.8}
{"reaction": "CCC1CC(=O)N(C(=O)OC)C1 + O ⇌ CCC1CC(=O)N(C(=O)O)C1 + CO", "type": "hydrolysis of the C(=O)-O bond", "heat_of_reaction_kj_per_mol": -7.4, "gibbs_energy_of_reaction_kj_per_mol": -9.9}
{"reaction": "CCC1CC(=O)N(C(=O)OC)C1 + C ⇌ CC + COC(=O)N1CC(C)CC1=O", "type": "exchange of groups with methane", "heat_of_reaction_kj_per_mol": 11.4, "gibbs_energy_of_reaction_kj_per_mol": 7.7}
{"reaction": "CC(=O)NN1CCN(S(C)(=O)=O)CC1 + C ⇌ CC + CS(=O)(=O)N1CCN(NC=O)CC1", "type": "exchange of groups with methane", "heat_of_reaction_kj_per_mol": 43.1, "gibbs_energy_of_reaction_kj_per_mol": 40.1}
{"reaction": "CC(=O)NN1CCN(S(C)(=O)=O)CC1 + ClCl ⇌ CC(=O)NN1CCN(S(C)(=O)=O)CC1Cl + Cl", "type": "chlorination of a saturated carbon", "heat_of_reaction_kj_per_mol": -136.9, "gibbs_energy_of_reaction_kj_per_mol": -134.1}
{"reaction": "CC(=O)NN1CCN(S(C)(=O)=O)CC1 + O ⇌ CC(=O)O + CS(=O)(=O)N1CCN(N)CC1", "type": "hydrolysis of the C(=O)-N bond", "heat_of_reaction_kj_per_mol": 12.5, "gibbs_energy_of_reaction_kj_per_mol": 6.0}
{"reaction": "CC(=O)NN1CCN(S(C)(=O)=O)CC1 + ClCl ⇌ CS(=O)(=O)N1CCN(NC(=O)CCl)CC1 + Cl", "type": "chlorination of a saturated carbon", "heat_of_reaction_kj_per_mol": -107.6, "gibbs_energy_of_reaction_kj_per_mol": -102.3}